## Calculated binding of pairs of molecules (gas phase, best geometry found, against the relaxed molecules far apart, ±0.4 kJ/mol)

pair: binding energy (kJ/mol)
FC(F)[P@@H]CS with C=O (formaldehyde): 14.9
C=CCCO[SiH3] with c1ccsc1 (thiophene): 14.9
CCOC(C)=S with C1CCOC1 (tetrahydrofuran): 2.6
CC(O)O with Cl (hydrogen chloride): 28.9
C=C=CCCl with O=c1cccc[nH]1 (2-pyridone): 35.3
COC[SiH2]C with CSC (dimethyl sulfide): 17.6
NC(=S)CCO with FC(F)F (fluoroform): 18.6
C/C=C/CC#N with Oc1ccccc1 (phenol): 32.8

15
FC(F)[P@@H]CS and C=O, binding energy 14.9 kJ/mol
F -1.2747 0.3491 -0.7653
C -0.6925 -0.8905 -0.7790
F -0.7244 -1.3111 -2.0770
P 1.0780 -0.8726 -0.1980
C 1.6788 0.5507 -1.2064
S 3.2834 1.1195 -0.5866
H -1.3150 -1.5506 -0.1801
H 0.7962 -0.1556 0.9807
H 1.0111 1.4060 -1.1357
H 1.7550 0.2560 -2.2501
H 3.9174 -0.0539 -0.6953
C -2.3871 0.3017 2.2233
O -1.7277 -0.7082 2.1757
H -2.5165 0.9425 1.3406
H -2.8819 0.6169 3.1529

25
C=CCCO[SiH3] and c1ccsc1, binding energy 14.9 kJ/mol
C 2.9648 -0.6454 -1.3677
C 1.6514 -0.4735 -1.5076
C 0.7434 -1.4644 -2.1654
C -0.2967 -2.0262 -1.2129
O -1.1604 -0.9791 -0.7788
Si -2.5746 -1.3454 -0.0279
H 3.4600 -1.5294 -1.7488
H 3.5775 0.0920 -0.8700
H 1.1885 0.4218 -1.1112
H 1.3300 -2.2948 -2.5637
H 0.2158 -0.9985 -3.0006
H 0.1936 -2.4750 -0.3445
H -0.8801 -2.8017 -1.7193
H -3.3956 -2.2050 -0.9078
H -2.3353 -2.0755 1.2336
H -3.2530 -0.0688 0.2318
C -0.4748 3.0435 1.3738
C 0.0182 2.9867 2.7072
C 0.3234 1.7120 3.0929
S 0.0191 0.5839 1.8428
C -0.5289 1.8123 0.7847
H -0.7756 3.9527 0.8772
H 0.1400 3.8471 3.3465
H 0.7135 1.3806 4.0399
H -0.8644 1.5501 -0.2040